# Computed proton affinities (gas phase, 298.15 K, ±0.03 eV)

## COC(=O)c1cc(OC(C(C)=O)C(F)F)nc(C#CC(F)F)c1C

ion formed	atom	proton affinity (eV)
COC(=O)c1cc(OC(C(C)=O)C(F)F)[nH+]c(C#CC(F)F)c1C	N	9.456
COC(=[OH+])c1cc(OC(C(C)=O)C(F)F)nc(C#CC(F)F)c1C	O	8.386
COC(=O)c1cc([OH+]C(C(C)=O)C(F)F)nc(C#CC(F)F)c1C	O	8.226
C[OH+]C(=O)c1cc(OC(C(C)=O)C(F)F)nc(C#CC(F)F)c1C	O	7.615

## CSN1CC(Cc2ccccc2)CC1=O

ion formed	atom	proton affinity (eV)
CSN1CC(Cc2ccccc2)CC1=[OH+]	O	9.628
C[SH+]N1CC(Cc2ccccc2)CC1=O	S	8.780

## Cc1nc(-c2ccccc2)c[nH]1

ion formed	atom	proton affinity (eV)
Cc1[nH]cc(-c2ccccc2)[nH+]1	N	10.100

## COC(O)(Cc1ccc(N)cc1)C(C)=O

ion formed	atom	proton affinity (eV)
COC(O)(Cc1ccc([NH3+])cc1)C(C)=O	N	9.310
COC(O)(Cc1ccc(N)cc1)C(C)=[OH+]	O	8.947
COC([OH2+])(Cc1ccc(N)cc1)C(C)=O	O	8.898
C[OH+]C(O)(Cc1ccc(N)cc1)C(C)=O	O	8.872

## CC(=O)Nc1cccc(S(=O)(=O)NCC(C)C)c1

ion formed	atom	proton affinity (eV)
CC(=[OH+])Nc1cccc(S(=O)(=O)NCC(C)C)c1	O	9.149
CC(=O)Nc1cccc(S(=O)(=[OH+])NCC(C)C)c1	O	8.903

## CC(C)(C)C1CN(O)CCO1

ion formed	atom	proton affinity (eV)
CC(C)(C)C1C[NH+](O)CCO1	N	9.458
CC(C)(C)C1CN(O)CC[OH+]1	O	8.733